**Conformers of CC(=O)Nc1cc(-c2ccc(F)cc2)n[nH]1, calculated (gas phase, atoms numbered as in the SMILES, hydrogens last, machine-learned potential, ±0.4 kJ/mol)**

| conformer | shape | ΔE (kJ/mol) |
| --- | --- | --- |
| 1 | C1-C2-N4-C5 -179°; C2-N4-C5-C6 180°; C6-C7-C8-C9 180°; hydrogen bond N16-H···O3 2.07 Å | 0.00 |
| 2 | C1-C2-N4-C5 -178°; C2-N4-C5-C6 0°; C6-C7-C8-C9 1° | 21.12 |
| 3 | C1-C2-N4-C5 0°; C2-N4-C5-C6 1°; C6-C7-C8-C9 179° | 28.37 |
| 4 | C1-C2-N4-C5 0°; C2-N4-C5-C6 180°; C6-C7-C8-C9 -180° | 31.29 |